Conformers, computed (gas phase, atoms numbered as in the SMILES, hydrogens last, ±0.004 eV):

C=C/N=C\C=C/CN:

conformer,shape,relative energy (eV)
1,C1-C2-N3-C4 -173°; N3-C4-C5-C6 -174°; C5-C6-C7-N8 -129°; C6-C7-N8-H17 -174°,0.000
2,C1-C2-N3-C4 -175°; N3-C4-C5-C6 -177°; C5-C6-C7-N8 -115°; C6-C7-N8-H17 -60°,0.009

C=C/N=C\C=C\CN:

conformer,shape,relative energy (eV)
1,C1-C2-N3-C4 178°; N3-C4-C5-C6 179°; C5-C6-C7-N8 -7°; C6-C7-N8-H17 172°,0.000
2,C1-C2-N3-C4 -179°; N3-C4-C5-C6 -179°; C5-C6-C7-N8 0°; C6-C7-N8-H17 -60°,0.004
3,C1-C2-N3-C4 180°; N3-C4-C5-C6 -179°; C5-C6-C7-N8 127°; C6-C7-N8-H17 174°,0.013
4,C1-C2-N3-C4 -180°; N3-C4-C5-C6 -179°; C5-C6-C7-N8 119°; C6-C7-N8-H17 -53°,0.018

CC(=O)N(C)C[S@@](C)=O:

conformer,shape,relative energy (eV)
1,C1-C2-N4-C5 4°; C2-N4-C6-S7 106°; N4-C6-S7-C8 -58°,0.000
2,C1-C2-N4-C5 9°; C2-N4-C6-S7 -89°; N4-C6-S7-C8 177°,0.064
3,C1-C2-N4-C5 -3°; C2-N4-C6-S7 -105°; N4-C6-S7-C8 81°,0.089
4,C1-C2-N4-C5 -177°; C2-N4-C6-S7 -88°; N4-C6-S7-C8 -179°,0.152

N#Cc1ccc(CCc2ccncc2)cc1:

conformer,shape,relative energy (eV)
1,C5-C6-C7-C8 -94°; C6-C7-C8-C9 62°; C7-C8-C9-C10 -97°,0.000
2,C5-C6-C7-C8 93°; C6-C7-C8-C9 -64°; C7-C8-C9-C10 95°,0.000
3,C5-C6-C7-C8 -89°; C6-C7-C8-C9 -180°; C7-C8-C9-C10 -89°,0.037